Calculated conformers (isolated molecules, atoms numbered as in the SMILES, hydrogens last, machine-learned potential, ±0.1 kcal/mol)

N[C@H]1CC[C@@](B(O)O)(C(F)(F)F)CO1:

{"conformer": "1", "shape": "H15-N1-C2-C3 -60°; C4-C5-B6-O7 73°; C5-B6-O7-H22 7°; C5-B6-O8-H23 -6°; C4-C5-C9-F10 65°; N1 on C2 equatorial; B6 on C5 equatorial; C9 on C5 axial", "delta_e_kcal_per_mol": 0.00}
{"conformer": "2", "shape": "H15-N1-C2-C3 -175°; C4-C5-B6-O7 18°; C5-B6-O7-H22 179°; C5-B6-O8-H23 -180°; C4-C5-C9-F10 -64°; N1 on C2 axial; B6 on C5 axial; C9 on C5 equatorial", "delta_e_kcal_per_mol": 0.33}
{"conformer": "3", "shape": "H15-N1-C2-C3 -60°; C4-C5-B6-O7 -169°; C5-B6-O7-H22 180°; C5-B6-O8-H23 -180°; C4-C5-C9-F10 171°; N1 on C2 equatorial; B6 on C5 equatorial; C9 on C5 axial", "delta_e_kcal_per_mol": 0.68}
{"conformer": "4", "shape": "H15-N1-C2-C3 -61°; C4-C5-B6-O7 49°; C5-B6-O7-H22 180°; C5-B6-O8-H23 179°; C4-C5-C9-F10 69°; N1 on C2 equatorial; B6 on C5 equatorial; C9 on C5 axial", "delta_e_kcal_per_mol": 0.72}
{"conformer": "5", "shape": "H15-N1-C2-C3 -60°; C4-C5-B6-O7 -67°; C5-B6-O7-H22 178°; C5-B6-O8-H23 -179°; C4-C5-C9-F10 -178°; N1 on C2 equatorial; B6 on C5 equatorial; C9 on C5 axial", "delta_e_kcal_per_mol": 1.07}

N[C@H]1CC[C@H](B(O)O)c2nnc(C(=O)c3ncncn3)nc21:

{"conformer": "1", "shape": "H23-N1-C2-C3 -58°; C4-C5-B6-O7 -157°; C5-B6-O7-H31 3°; C5-B6-O8-H32 177°; N11-C12-C13-O14 -161°; hydrogen bond O7-H···N10 1.93 Å", "delta_e_kcal_per_mol": 0.00}
{"conformer": "2", "shape": "H23-N1-C2-C3 -173°; C4-C5-B6-O7 -158°; C5-B6-O7-H31 3°; C5-B6-O8-H32 177°; N11-C12-C13-O14 -33°; hydrogen bond O7-H···N10 1.92 Å", "delta_e_kcal_per_mol": 1.05}
{"conformer": "3", "shape": "H23-N1-C2-C3 -64°; C4-C5-B6-O7 -170°; C5-B6-O7-H31 3°; C5-B6-O8-H32 177°; N11-C12-C13-O14 34°; hydrogen bond O7-H···N10 2.06 Å", "delta_e_kcal_per_mol": 2.12}
{"conformer": "4", "shape": "H23-N1-C2-C3 -60°; C4-C5-B6-O7 110°; C5-B6-O7-H31 -179°; C5-B6-O8-H32 -178°; N11-C12-C13-O14 -31°", "delta_e_kcal_per_mol": 7.84}

N[C@H]1CC[C@@H](Br)[C@H]([C@H](Sc2cc[nH]n2)C(=O)c2ccnnc2)C1:

{"conformer": "1", "shape": "H24-N1-C2-C3 -65°; C5-C7-C8-S9 171°; C7-C8-S9-C10 142°; C8-S9-C10-C11 -71°; C7-C8-C15-O16 23°; N1 on C2 equatorial; Br6 on C5 axial; C8 on C7 axial", "delta_e_kcal_per_mol": 0.00}
{"conformer": "2", "shape": "H24-N1-C2-C3 -61°; C5-C7-C8-S9 168°; C7-C8-S9-C10 102°; C8-S9-C10-C11 -160°; C7-C8-C15-O16 -113°; N1 on C2 equatorial; Br6 on C5 axial; C8 on C7 axial", "delta_e_kcal_per_mol": 2.05}
{"conformer": "3", "shape": "H24-N1-C2-C3 -59°; C5-C7-C8-S9 -81°; C7-C8-S9-C10 107°; C8-S9-C10-C11 179°; C7-C8-C15-O16 15°; N1 on C2 equatorial; Br6 on C5 axial; C8 on C7 axial", "delta_e_kcal_per_mol": 2.36}
{"conformer": "4", "shape": "H24-N1-C2-C3 -64°; C5-C7-C8-S9 -78°; C7-C8-S9-C10 155°; C8-S9-C10-C11 -71°; C7-C8-C15-O16 18°", "delta_e_kcal_per_mol": 3.28}
{"conformer": "5", "shape": "H24-N1-C2-C3 60°; C5-C7-C8-S9 -71°; C7-C8-S9-C10 95°; C8-S9-C10-C11 -175°; C7-C8-C15-O16 98°; N1 on C2 equatorial; Br6 on C5 axial; C8 on C7 axial", "delta_e_kcal_per_mol": 4.19}